**Heats of reaction (computed, isolated molecules, 298.15 K, ±0.6 kcal/mol)**

reaction	type	ΔH (kcal/mol)	Gibbs energy of reaction (kcal/mol)
OCC1CCCCNC1 + methane, C -> CC1CCCCNC1 + methanol, CO	exchange of groups with methane	8.2	5.4
OCC1CCCCNC1 -> C=C1CCCCNC1 + water, O	loss of water	8.1	-3.8
OCC1CCCCNC1 + chlorine, ClCl -> OCC1CNCCCC1Cl + hydrogen chloride, Cl	chlorination of a saturated carbon	-29.1	-29.4
OCC1CCCCNC1 -> O=CC1CCCCNC1 + hydrogen, [H][H]	loss of hydrogen from the alcohol	19.1	9.5
OCC1CCCCNC1 + chlorine, ClCl -> OCC1CCC(Cl)CNC1 + hydrogen chloride, Cl	chlorination of a saturated carbon	-29.6	-29.8
C=CCC(=O)N=[N+]=[N-] + 1,3-butadiene, C=CC=C -> [N-]=[N+]=NC(=O)CC1CC=CCC1	Diels-Alder reaction with 1,3-butadiene	-40.9	-25.8
C=CCC(=O)N=[N+]=[N-] + water, O -> [N-]=[N+]=NC(=O)CCCO	addition of water to the C=C bond	-10.1	2.0
C=CCC(=O)N=[N+]=[N-] + bromine, BrBr -> [N-]=[N+]=NC(=O)CC(Br)CBr	addition of bromine to the C=C bond	-29.4	-17.6
C=CCC(=O)N=[N+]=[N-] + hydrogen, [H][H] -> CCCC(=O)N=[N+]=[N-]	hydrogenation of the C=C bond	-31.4	-22.4
C=CCC(=O)N=[N+]=[N-] + chlorine, ClCl -> C=CC(Cl)C(=O)N=[N+]=[N-] + hydrogen chloride, Cl	chlorination of a saturated carbon	-25.3	-24.6
C=CCC(=O)N=[N+]=[N-] + hydrogen chloride, Cl -> CC(Cl)CC(=O)N=[N+]=[N-]	addition of hydrogen chloride to the C=C bond	-17.8	-6.7
C=CCC(=O)N=[N+]=[N-] + hydrogen, [H][H] -> C=CCC(N)=O + nitrogen, N#N	reduction of the azide with hydrogen	-82.7	-84.7
C=CCC(=O)N=[N+]=[N-] + water, O -> CC(O)CC(=O)N=[N+]=[N-]	addition of water to the C=C bond	-15.3	-3.4
OC1(Br)CCSCS1 + chlorine, ClCl -> OC1(Br)SCSCC1Cl + hydrogen chloride, Cl	chlorination of a saturated carbon	-27.2	-26.3
OC1(Br)CCSCS1 + hydrogen peroxide, OO -> O=S1CCC(O)(Br)SC1 + water, O	oxidation of the sulfur atom with hydrogen peroxide	-51.0	-49.6
OC1(Br)CCSCS1 + hydrogen chloride, Cl -> OC1(Cl)CCSCS1 + hydrogen bromide, Br	exchange of bromine for chlorine	1.3	1.3
OC1(Br)CCSCS1 -> OC1=CCSCS1 + hydrogen bromide, Br	loss of hydrogen bromide	18.2	6.6
OC1(Br)CCSCS1 -> BrC1=CCSCS1 + water, O	loss of water	15.6	3.5
OC1(Br)CCSCS1 + hydrogen peroxide, OO -> O=S1CSCCC1(O)Br + water, O	oxidation of the sulfur atom with hydrogen peroxide	-54.3	-52.7
OC1(Br)CCSCS1 + chlorine, ClCl -> OC1(Br)CC(Cl)SCS1 + hydrogen chloride, Cl	chlorination of a saturated carbon	-26.9	-26.4
OC1(Br)CCSCS1 + ammonia, N -> NC1(O)CCSCS1 + hydrogen bromide, Br	exchange of bromine for amino	-0.5	0.1